## Effects of one substituent, calculated (isolated molecules, 298.15 K, from a machine-learned potential, ±0.02 eV)

### Bond dissociation enthalpy

| substituent | molecule | product | bond dissociation enthalpy (eV) |
| --- | --- | --- | --- |
| tert-butyl | CC(C)(C)c1ccccc1F | CC(C)(C)c1cc[c]cc1F + [H] | 4.912 |
| benzyl | Fc1ccccc1Cc1ccccc1 | Fc1c[c]ccc1Cc1ccccc1 + [H] | 4.908 |
| formyl | O=Cc1ccccc1F | O=Cc1cc[c]cc1F + [H] | 4.905 |
| H | Fc1ccccc1 | Fc1c[c]ccc1 + [H] | 4.898 |
| ethyl | CCc1ccccc1F | CCc1cc[c]cc1F + [H] | 4.907 |
| methyl | Cc1ccccc1F | Cc1cc[c]cc1F + [H] | 4.909 |
| methylsulfonyl | CS(=O)(=O)c1ccccc1F | CS(=O)(=O)c1cc[c]cc1F + [H] | 4.915 |
| cyano | N#Cc1ccccc1F | N#Cc1cc[c]cc1F + [H] | 4.918 |
| mercapto | Fc1ccccc1S | Fc1c[c]ccc1S + [H] | 4.929 |
| hydroxymethyl | OCc1ccccc1F | OCc1cc[c]cc1F + [H] | 4.895 |
| fluoro | Fc1ccccc1F | Fc1c[c]ccc1F + [H] | 4.936 |
| aminomethyl | NCc1ccccc1F | NCc1cc[c]cc1F + [H] | 4.908 |

| substituent | molecule | product | bond dissociation enthalpy (eV) |
| --- | --- | --- | --- |
| dimethylphosphino | C#CCNC(=S)NP(C)C | C#CC[N]C(=S)NP(C)C + [H] | 4.015 |
| fluoromethyl | C#CCNC(=S)NCF | C#CC[N]C(=S)NCF + [H] | 4.279 |
| carboxymethyl | C#CCNC(=S)NCC(=O)O | C#CC[N]C(=S)NCC(=O)O + [H] | 4.241 |
| tert-butyl | C#CCNC(=S)NC(C)(C)C | C#CC[N]C(=S)NC(C)(C)C + [H] | 4.185 |
| H | C#CCNC(N)=S | C#CC[N]C(N)=S + [H] | 4.249 |
| chloro | C#CCNC(=S)NCl | C#CC[N]C(=S)NCl + [H] | 4.393 |

### Proton affinity

| substituent | molecule | product | proton affinity (eV) |
| --- | --- | --- | --- |
| aminomethyl | CPCN | C[PH2+]CN | 9.514 |
| fluoromethyl | CPCF | C[PH2+]CF | 8.915 |
| carboxymethyl | CPCC(=O)O | C[PH2+]CC(=O)O | 9.292 |
| acetamido | CPNC(C)=O | C[PH2+]NC(C)=O | 9.341 |
| 4-cyanophenyl | CPc1ccc(C#N)cc1 | C[PH2+]c1ccc(C#N)cc1 | 9.158 |
| amino | CPN | C[PH2+]N | 9.429 |
| acetoxy | CPOC(C)=O | C[PH2+]OC(C)=O | 9.217 |
| propynyl | CC#CPC | CC#C[PH2+]C | 9.328 |
| nitro | CP[N+](=O)[O-] | C[PH2+][N+](=O)[O-] | 7.859 |
| trifluoromethyl | CPC(F)(F)F | C[PH2+]C(F)(F)F | 8.317 |
| 4-aminophenyl | CPc1ccc(N)cc1 | C[PH2+]c1ccc(N)cc1 | 9.858 |
| isopropenyl | C=C(C)PC | C=C(C)[PH2+]C | 9.492 |